Computed binding of pairs of molecules (isolated molecules, best geometry found, against the relaxed molecules far apart, ±0.004 eV):

{"pair": "CP(C)/C=C/O with methane (C)", "binding_energy_ev": 0.067, "closest_contact": "H···H 2.46 Å"}
{"pair": "acetaldehyde (CC=O) with fluorine (FF)", "binding_energy_ev": 0.072, "closest_contact": "O···F 2.58 Å"}
{"pair": "CP(C)[C@@H](F)Cl with hydrogen sulfide (S)", "binding_energy_ev": 0.155, "closest_contact": "H···H 2.89 Å"}
{"pair": "C=C[C@@H]1C[C@@H]1N with acetone (CC(C)=O)", "binding_energy_ev": 0.174, "closest_contact": "H···O 2.43 Å"}
{"pair": "CC#CC[SiH3] with methanol (CO)", "binding_energy_ev": 0.214, "closest_contact": "C···H 2.26 Å"}
{"pair": "NC(=O)C=S with bromomethane (CBr)", "binding_energy_ev": 0.249, "closest_contact": "O···H 2.27 Å"}
{"pair": "CSCCC#N with aniline (Nc1ccccc1)", "binding_energy_ev": 0.363, "closest_contact": "N···H 2.35 Å"}
{"pair": "C[C@@H]1CC1=O with OC=O", "binding_energy_ev": 0.441, "closest_contact": "O···H 1.77 Å"}